## Calculated geometry (isolated molecules, Å, at the energy minimum)

37
C10H13BN6O6S
C -0.726 2.323 -0.040
C -0.234 -1.948 -1.152
N 0.869 1.133 1.247
H 1.898 1.796 -1.255
C 0.347 2.487 1.024
H -1.764 -0.355 0.628
N -1.550 -2.783 -3.400
C 0.829 0.434 -0.017
B 1.705 0.857 2.365
O 1.702 1.796 3.369
H -0.041 2.890 1.957
O 3.263 0.705 -0.268
H -2.946 2.350 0.030
H 3.403 -0.210 0.000
N -3.124 -3.827 -1.875
O -2.061 -3.143 0.041
C -2.097 1.833 0.471
O 0.041 -1.746 1.392
N -3.280 -3.929 -0.681
H -0.380 0.894 -1.767
H 2.309 1.609 4.083
H 1.996 0.121 -1.813
O 2.084 -1.935 -0.036
H -2.195 1.852 1.554
H 1.143 3.151 0.674
H -2.528 0.130 -0.899
H 2.776 -0.564 3.239
O 2.425 -0.306 2.388
H -0.759 3.166 -0.726
C -1.394 -2.710 -0.983
C -1.829 0.431 -0.120
C 2.029 0.762 -0.929
N -0.449 -2.055 -3.479
N 0.187 -1.663 -2.374
C -0.466 0.926 -0.683
S 0.787 -1.388 0.228
C -1.975 -3.083 -2.193

Structure: O=S(=O)(c1nnnc2nnoc12)[C@@]1(CO)[C@H]2CC[C@H]2CN1B(O)O